Bond strengths, computed (gas phase, 298.15 K, machine-learned potential, ±2 kJ/mol):

**CC(C)C(Br)CC[N+](=O)[O-]**

bond: radicals formed | bond dissociation enthalpy (kJ/mol)
C-C: [CH3] + C[CH]C(Br)CC[N+](=O)[O-] | 363.3
C-C: C[CH]C + O=[N+]([O-])CC[CH]Br | 368.8
C-Br: CC(C)[CH]CC[N+](=O)[O-] + [Br] | 300.8
C-C: CC(C)[CH]Br + [CH2]C[N+](=O)[O-] | 378.5
C-C: [CH2]C(Br)C(C)C + [CH2][N+](=O)[O-] | 372.6
C-H: [CH2]C(C)C(Br)CC[N+](=O)[O-] + [H] | 427.5
C-H: C[C](C)C(Br)CC[N+](=O)[O-] + [H] | 388.5
C-H: CC(C)[C](Br)CC[N+](=O)[O-] + [H] | 406.8
C-H: CC(C)C(Br)[CH]C[N+](=O)[O-] + [H] | 409.9
C-H: CC(C)C(Br)C[CH][N+](=O)[O-] + [H] | 405.6
C-N: [CH2]CC(Br)C(C)C + O=[N+][O-] | 261.5

**C=C(O)C=COC(C)=O**

C-O: C=[C]C=COC(C)=O + [OH] | 425.9
C-C: C=[C]O + [CH]=COC(C)=O | 494.5
C-O: [CH]=CC(=C)O + CC([O])=O | 420.2
C-O: C=C(O)C=C[O] + C[C]=O | 258.2
C-C: C=C(O)C=CO[C]=O + [CH3] | 395.6
C-H: [CH]=C(O)C=COC(C)=O + [H] | 478.3
O-H: C=C([O])C=COC(C)=O + [H] | 359.0
C-H: C=C(O)[C]=COC(C)=O + [H] | 450.8
C-H: C=C(O)C=[C]OC(C)=O + [H] | 475.2
C-H: [CH2]C(=O)OC=CC(=C)O + [H] | 411.0

**CCCCOC(C)=O**

C-C: [CH3] + [CH2]CCOC(C)=O | 375.5
C-C: [CH2]C + [CH2]COC(C)=O | 375.7
C-C: [CH2]CC + [CH2]OC(C)=O | 374.2
C-O: [CH2]CCC + CC([O])=O | 373.3
C-O: CCCC[O] + C[C]=O | 418.0
C-C: CCCCO[C]=O + [CH3] | 393.0
C-H: [CH2]CCCOC(C)=O + [H] | 424.6
C-H: C[CH]CCOC(C)=O + [H] | 414.4
C-H: CC[CH]COC(C)=O + [H] | 419.3
C-H: CCC[CH]OC(C)=O + [H] | 410.5
C-H: [CH2]C(=O)OCCCC + [H] | 413.1

**C=Cc1ccc([N+](=O)[O-])[nH]1**

C-C: [CH]=C + O=[N+]([O-])c1cc[c][nH]1 | 525.3
C-H: [CH]=Cc1ccc([N+](=O)[O-])[nH]1 + [H] | 465.4
C-H: C=[C]c1ccc([N+](=O)[O-])[nH]1 + [H] | 430.6
C-H: C=Cc1[c]cc([N+](=O)[O-])[nH]1 + [H] | 502.5
C-H: C=Cc1c[c]c([N+](=O)[O-])[nH]1 + [H] | 509.3
N-H: C=CC1=CC=C([N+](=O)[O-])[N]1 + [H] | 386.5
C-N: C=Cc1cc[c][nH]1 + O=[N+][O-] | 339.8

**N#CC(O)Cc1ccc(C(F)(F)F)cc1**

C-C: [C]#N + O[CH]Cc1ccc(C(F)(F)F)cc1 | 475.3
C-O: N#C[CH]Cc1ccc(C(F)(F)F)cc1 + [OH] | 360.8
C-C: N#C[CH]O + [CH2]c1ccc(C(F)(F)F)cc1 | 279.2
C-C: [CH2]C(O)C#N + FC(F)(F)c1cc[c]cc1 | 441.8
C-C: N#CC(O)Cc1cc[c]cc1 + F[C](F)F | 461.1
C-F: N#CC(O)Cc1ccc([C](F)F)cc1 + [F] | 497.5
C-H: N#C[C](O)Cc1ccc(C(F)(F)F)cc1 + [H] | 363.9
O-H: N#CC([O])Cc1ccc(C(F)(F)F)cc1 + [H] | 456.1
C-H: N#CC(O)[CH]c1ccc(C(F)(F)F)cc1 + [H] | 387.8
C-H: N#CC(O)Cc1[c]cc(C(F)(F)F)cc1 + [H] | 474.1
C-H: N#CC(O)Cc1c[c]c(C(F)(F)F)cc1 + [H] | 478.8

**CC(=O)C(C)CC(F)(F)F**

C-C: [CH3] + CC([C]=O)CC(F)(F)F | 358.5
C-C: C[C]=O + C[CH]CC(F)(F)F | 341.5
C-C: CC(=O)[CH]CC(F)(F)F + [CH3] | 342.1
C-C: C[CH]C(C)=O + [CH2]C(F)(F)F | 346.8
C-C: [CH2]C(C)C(C)=O + F[C](F)F | 426.5
C-F: CC(=O)C(C)C[C](F)F + [F] | 533.9
C-H: [CH2]C(=O)C(C)CC(F)(F)F + [H] | 403.1
C-H: C[C](CC(F)(F)F)C(C)=O + [H] | 375.4
C-H: [CH2]C(CC(F)(F)F)C(C)=O + [H] | 426.2
C-H: CC(=O)C(C)[CH]C(F)(F)F + [H] | 427.4

**CC(=O)Oc1c[nH]c(C(N)=O)n1**

C-C: [CH3] + NC(=O)c1nc(O[C]=O)c[nH]1 | 398.6
C-O: C[C]=O + NC(=O)c1nc([O])c[nH]1 | 300.5
C-O: CC([O])=O + NC(=O)c1n[c]c[nH]1 | 441.8
C-C: CC(=O)Oc1c[nH][c]n1 + N[C]=O | 469.6
C-N: CC(=O)Oc1c[nH]c([C]=O)n1 + [NH2] | 441.9
C-H: [CH2]C(=O)Oc1c[nH]c(C(N)=O)n1 + [H] | 410.4
C-H: CC(=O)Oc1[c][nH]c(C(N)=O)n1 + [H] | 510.0
N-H: CC(=O)OC1=C[N]C(C(N)=O)=N1 + [H] | 413.5
N-H: CC(=O)Oc1c[nH]c(C([NH])=O)n1 + [H] | 485.9

**CCc1cc(C(C)(C)C)[nH]n1**

C-C: [CH3] + [CH2]c1cc(C(C)(C)C)[nH]n1 | 331.9
C-C: [CH2]C + CC(C)(C)c1c[c]n[nH]1 | 450.4
C-C: CCc1c[c][nH]n1 + C[C](C)C | 447.4
C-C: CCc1cc([C](C)C)[nH]n1 + [CH3] | 317.3
C-H: [CH2]Cc1cc(C(C)(C)C)[nH]n1 + [H] | 424.4
C-H: C[CH]c1cc(C(C)(C)C)[nH]n1 + [H] | 371.5
C-H: CCc1[c]c(C(C)(C)C)[nH]n1 + [H] | 500.6
C-H: [CH2]C(C)(C)c1cc(CC)n[nH]1 + [H] | 426.5
N-H: CCC1=N[N]C(C(C)(C)C)=C1 + [H] | 425.7